Calculated reaction energies (isolated molecules, 298.15 K, ±2 to 5 kJ/mol)

| reaction | type | reaction enthalpy (kJ/mol) |
| --- | --- | --- |
| Cc1cccc(Cl)c1 + Cc1cnn[nH]1 = Clc1cccc(Cc2cnn[nH]2)c1 + C (methane) | reverse of the exchange of groups with methane | -8 |
| Clc1cc(Cl)cc(Cc2cnn[nH]2)c1 + Cl (hydrogen chloride) = Clc1cccc(Cc2cnn[nH]2)c1 + ClCl (chlorine) | reverse of the chlorination of the aromatic ring | 118 |
| O=[N+]([O-])c1ccc(Cl)cc1Cc1cnn[nH]1 + O (water) = Clc1cccc(Cc2cnn[nH]2)c1 + O[N+](=O)[O-] (nitric acid) | reverse of the nitration of the aromatic ring with nitric acid | 120 |
| Clc1cccc(C(Cl)c2cnn[nH]2)c1 + Cl (hydrogen chloride) = Clc1cccc(Cc2cnn[nH]2)c1 + ClCl (chlorine) | reverse of the chlorination of a saturated carbon | 113 |
| COCC=C(CCl)OC + Cl (hydrogen chloride) = COCC=C(C)OC + ClCl (chlorine) | reverse of the chlorination of a saturated carbon | 109 |
| CC (ethane) + COC=CCOC = COCC=C(C)OC + C (methane) | reverse of the exchange of groups with methane | -27 |
| COCCC(C)OC = COCC=C(C)OC + [H][H] (hydrogen) | reverse of the hydrogenation of the C=C bond | 108 |
| COCCC(C)(Cl)OC = COCC=C(C)OC + Cl (hydrogen chloride) | reverse of the addition of hydrogen chloride to the C=C bond | 65 |
| N#Cc1cc(NCCl)ccc1[N+](=O)[O-] + O (water) = N#Cc1cccc(NCCl)c1 + O[N+](=O)[O-] (nitric acid) | reverse of the nitration of the aromatic ring with nitric acid | 103 |
| N#Cc1cc(NCCl)cc([N+](=O)[O-])c1 + O (water) = N#Cc1cccc(NCCl)c1 + O[N+](=O)[O-] (nitric acid) | reverse of the nitration of the aromatic ring with nitric acid | 117 |
| C#N (hydrogen cyanide) + Cc1cccc(NCCl)c1 = N#Cc1cccc(NCCl)c1 + C (methane) | reverse of the exchange of groups with methane | -36 |
| N#Cc1cc(Cl)cc(NCCl)c1 + Cl (hydrogen chloride) = N#Cc1cccc(NCCl)c1 + ClCl (chlorine) | reverse of the chlorination of the aromatic ring | 118 |
| CSC(CCCl)NC=Cc1ccc(F)cc1 = C=CC(NC=Cc1ccc(F)cc1)SC + Cl (hydrogen chloride) | reverse of the addition of hydrogen chloride to the C=C bond | 66 |
| CSC(NC=Cc1ccc(F)cc1)C1CC=CCC1 = C=CC(NC=Cc1ccc(F)cc1)SC + C=CC=C (1,3-butadiene) | reverse of the Diels-Alder reaction with 1,3-butadiene | 167 |
| C=CC(NC=Cc1ccc(F)c([N+](=O)[O-])c1)SC + O (water) = C=CC(NC=Cc1ccc(F)cc1)SC + O[N+](=O)[O-] (nitric acid) | reverse of the nitration of the aromatic ring with nitric acid | 99 |
| C=CC(NC(Br)C(Br)c1ccc(F)cc1)SC = C=CC(NC=Cc1ccc(F)cc1)SC + BrBr (bromine) | reverse of the addition of bromine to the C=C bond | 116 |
| CC(CO)CCN + N#N (nitrogen) = CC(C=[N+]=[N-])CCN + O (water) | reverse of the exchange of diazo nitrogen for water | 247 |
| [N-]=[N+]=CC(CCl)CCN + Cl (hydrogen chloride) = CC(C=[N+]=[N-])CCN + ClCl (chlorine) | reverse of the chlorination of a saturated carbon | 119 |
| CC(Cl)(C=[N+]=[N-])CCN + Cl (hydrogen chloride) = CC(C=[N+]=[N-])CCN + ClCl (chlorine) | reverse of the chlorination of a saturated carbon | 132 |
| CCC=[N+]=[N-] + CCCN = CC(C=[N+]=[N-])CCN + C (methane) | reverse of the exchange of groups with methane | -22 |
| NCc1nc2cc(Br)ccc2cc1Cl + Cl (hydrogen chloride) = NCc1ccc2ccc(Br)cc2n1 + ClCl (chlorine) | reverse of the chlorination of the aromatic ring | 120 |
| NCc1ccc2cc(Cl)c(Br)cc2n1 + Cl (hydrogen chloride) = NCc1ccc2ccc(Br)cc2n1 + ClCl (chlorine) | reverse of the chlorination of the aromatic ring | 112 |
| NCc1ccc2ccc(Cl)cc2n1 + Br (hydrogen bromide) = NCc1ccc2ccc(Br)cc2n1 + Cl (hydrogen chloride) | reverse of the exchange of bromine for chlorine | -4 |
| NCc1ccc2cc([N+](=O)[O-])c(Br)cc2n1 + O (water) = NCc1ccc2ccc(Br)cc2n1 + O[N+](=O)[O-] (nitric acid) | reverse of the nitration of the aromatic ring with nitric acid | 95 |
| N#CN1CCC(N)(Cl)CC1 + Cl (hydrogen chloride) = N#CN1CCC(N)CC1 + ClCl (chlorine) | reverse of the chlorination of a saturated carbon | 155 |
| N#CN1CCC(N)C(Cl)C1 + Cl (hydrogen chloride) = N#CN1CCC(N)CC1 + ClCl (chlorine) | reverse of the chlorination of a saturated carbon | 130 |
| NC(=O)N1CCC(N)CC1 = N#CN1CCC(N)CC1 + O (water) | reverse of the addition of water to the C≡N bond | 121 |
| CS(=O)(=O)COc1cccc(-c2ccccc2)c1Cl + Cl (hydrogen chloride) = CS(=O)(=O)COc1cccc(-c2ccccc2)c1 + ClCl (chlorine) | reverse of the chlorination of the aromatic ring | 107 |
| O=S(=O)(CCl)COc1cccc(-c2ccccc2)c1 + Cl (hydrogen chloride) = CS(=O)(=O)COc1cccc(-c2ccccc2)c1 + ClCl (chlorine) | reverse of the chlorination of a saturated carbon | 94 |
| CS(=O)(=O)COc1ccc(Cl)c(-c2ccccc2)c1 + Cl (hydrogen chloride) = CS(=O)(=O)COc1cccc(-c2ccccc2)c1 + ClCl (chlorine) | reverse of the chlorination of the aromatic ring | 113 |
| CS(=O)(=O)COc1cccc(-c2cccc([N+](=O)[O-])c2)c1 + O (water) = CS(=O)(=O)COc1cccc(-c2ccccc2)c1 + O[N+](=O)[O-] (nitric acid) | reverse of the nitration of the aromatic ring with nitric acid | 131 |
| CSc1c[nH]c(C=NO)n1 + O (water) = CSc1c[nH]c(C=O)n1 + NO (hydroxylamine) | reverse of the oxime formation | 57 |
| COC(O)c1nc(SC)c[nH]1 = CSc1c[nH]c(C=O)n1 + CO (methanol) | reverse of the addition of methanol to the carbonyl group | 37 |
| CSc1c[nH]c(C(O)O)n1 = CSc1c[nH]c(C=O)n1 + O (water) | reverse of the hydration of the carbonyl group | 14 |
| CS(=O)c1c[nH]c(C=O)n1 + O (water) = CSc1c[nH]c(C=O)n1 + OO (hydrogen peroxide) | reverse of the oxidation of the sulfur atom with hydrogen peroxide | 209 |
| CN=C(C=CCOC(C)=O)CNC(C)=O + O (water) = CC(=O)NCC(=O)C=CCOC(C)=O + CN (methylamine) | reverse of the imine formation with methylamine | 3 |
| CC(=O)NCC(=O)C(O)CCOC(C)=O = CC(=O)NCC(=O)C=CCOC(C)=O + O (water) | reverse of the addition of water to the C=C bond | 44 |
| CC(=O)NCC(=O)CC(Cl)COC(C)=O = CC(=O)NCC(=O)C=CCOC(C)=O + Cl (hydrogen chloride) | reverse of the addition of hydrogen chloride to the C=C bond | 55 |
| CC(=O)O (acetic acid) + CC(=O)OCC=CC(=O)CN = CC(=O)NCC(=O)C=CCOC(C)=O + O (water) | reverse of the hydrolysis of the C(=O)-N bond | -28 |
| CC(CCl)c1cncc(Cl)c1 + Cl (hydrogen chloride) = CC(C)c1cncc(Cl)c1 + ClCl (chlorine) | reverse of the chlorination of a saturated carbon | 117 |
| CC(C)c1cncc(Cl)c1[N+](=O)[O-] + O (water) = CC(C)c1cncc(Cl)c1 + O[N+](=O)[O-] (nitric acid) | reverse of the nitration of the aromatic ring with nitric acid | 92 |
| CC (ethane) + CCc1cncc(Cl)c1 = CC(C)c1cncc(Cl)c1 + C (methane) | reverse of the exchange of groups with methane | -17 |
| CC(C)c1cnc([N+](=O)[O-])c(Cl)c1 + O (water) = CC(C)c1cncc(Cl)c1 + O[N+](=O)[O-] (nitric acid) | reverse of the nitration of the aromatic ring with nitric acid | 99 |
| CP(C)c1cccc(S(C)=O)c1[N+](=O)[O-] + O (water) = CP(C)c1cccc(S(C)=O)c1 + O[N+](=O)[O-] (nitric acid) | reverse of the nitration of the aromatic ring with nitric acid | 109 |
| CP(C)c1cccc(S(=O)CCl)c1 + Cl (hydrogen chloride) = CP(C)c1cccc(S(C)=O)c1 + ClCl (chlorine) | reverse of the chlorination of a saturated carbon | 104 |
| CP(C)c1cccc(S(C)=O)c1Cl + Cl (hydrogen chloride) = CP(C)c1cccc(S(C)=O)c1 + ClCl (chlorine) | reverse of the chlorination of the aromatic ring | 120 |
| CP(C)c1ccc([N+](=O)[O-])c(S(C)=O)c1 + O (water) = CP(C)c1cccc(S(C)=O)c1 + O[N+](=O)[O-] (nitric acid) | reverse of the nitration of the aromatic ring with nitric acid | 120 |